Heats of reaction (computed, gas phase, 298.15 K, from a machine-learned potential, ±3 kJ/mol):

reaction	type	heat of reaction (kJ/mol)	ΔG (kJ/mol)
CC(=O)OC(C=O)CC1CCC1 + O → CC(=O)O + O=CC(O)CC1CCC1	hydrolysis of the C(=O)-O bond	2.0	-4.7